# Enthalpies of isomers, computed (isolated molecules, 298.15 K)

## C5H11NO2S (±0.4 kcal/mol)

isomer: relative enthalpy (kcal/mol)
- CO/C(C)=N/C[S@](C)=O: 41.7
- CC(=O)NC[C@H](O)CS: 2.5
- CSC[C@H](O)CC(N)=O: 0.0

## C15H16F3N5 (±0.3 kcal/mol)

- NCc1n[nH]c2c1CCC[C@H]2/C=C\c1cnc(C(F)(F)F)cn1: 0.5
- NCc1n[nH]c2c1CCC[C@H]2/C=C/c1cnc(C(F)(F)F)cn1: 0.0

## C8H12O5S (±0.2 kcal/mol)

- C=CO[C@H](/C=C\C(=O)OC)S(C)(=O)=O: 1.5
- C=CO[C@H](/C=C/C(=O)OC)S(C)(=O)=O: 0.0

## C12H21F2N3O2 (±0.3 kcal/mol)

- NC(=O)[C@]12CCCCN(C(F)F)[C@H]1CCC[C@@H]2NO: 2.9
- NC(=O)[C@]12CCCCN(C(F)F)[C@@H]1CCC[C@H]2NO: 1.4
- NC(=O)[C@]12CCCCN(C(F)F)[C@H]1CCC[C@H]2NO: 0.0
- NC(=O)[C@]12CCCCN(C(F)F)[C@@H]1CCC[C@@H]2NO: 0.2

## C12H17NO2 (±0.2 kcal/mol)

- C=C(C)C[C@H](O)[C@H](O)c1ccc(N)cc1: 0.5
- C=C(C)C[C@H](O)[C@@H](O)c1ccc(N)cc1: 0.0

## C14H17NO3 (±0.3 kcal/mol)

- CC(=O)[C@H]1[C@@H](C)[C@H](O)[C@H]1C(=O)Nc1ccccc1: 4.1
- CC(=O)[C@H]1[C@H](C)[C@@H](O)[C@H]1C(=O)Nc1ccccc1: 1.5
- CC(=O)[C@H]1[C@H](C)[C@@H](O)[C@@H]1C(=O)Nc1ccccc1: 0.0
- CC(=O)[C@H]1[C@H](C)[C@H](O)[C@H]1C(=O)Nc1ccccc1: 4.1

## C20H23NO (±0.3 kcal/mol)

- O=C(N[C@]12CCCC[C@H]1CCC2)c1cccc2ccccc12: 0.0
- O=C(N[C@]12CCCC[C@@H]1CCC2)c1cccc2ccccc12: 0.2

## C10H10N2O2 (±0.6 kcal/mol)

- O=C1N[C@H](c2ccncc2)[C@H]1[C@@H]1CO1: 58.1
- COc1c[nH]c(Oc2ccccc2)n1: 40.9
- COC/C(=N\O)c1ccc(C#N)cc1: 73.8
- CC(=O)Nc1cccc2cc(O)[nH]c12: 2.6
- NCc1ccc2c(C(=O)O)c[nH]c2c1: 0.0
- CC(=O)O[C@H](C#N)Cc1ccncc1: 24.8
- C=C/C=N/Cc1ccc([N+](=O)[O-])cc1: 105.3
- NC(=O)/N=C/C=C/Oc1ccccc1: 31.4